# Computed electron affinities of radicals (gas phase, 298.15 K, machine-learned potential, ±0.5 kcal/mol)

radical	anion	electron affinity (kcal/mol)
CC#C[CH]C(=O)OOC	CC#C[CH-]C(=O)OOC	47.2
COC(=O)[C]1CCC([N+](=O)[O-])CC1	COC(=O)[C-]1CCC([N+](=O)[O-])CC1	44.5
[CH2]C(=O)Nc1cc(Cl)[nH]n1	[CH2-]C(=O)Nc1cc(Cl)[nH]n1	44.4
CC(=O)[N]c1cc(Cl)[nH]n1	CC(=O)[N-]c1cc(Cl)[nH]n1	64.7
CC(=O)NC1=N[N]C(Cl)=C1	CC(=O)Nc1cc(Cl)[n-]n1	72.6
CN(C)C([O])CC=O	CN(C)C([O-])CC=O	61.1
CN(C)C(O)[CH]C=O	CN(C)C(O)[CH-]C=O	56.5
CCCC=CCP([O])(=O)O	CCCC=CCP(=O)([O-])O	98.6
COc1nnoc1C([NH])=O	COc1nnoc1C([NH-])=O	83.9
CN(C)[CH]C(=O)c1cccc(S(C)(=O)=O)c1	CN(C)[CH-]C(=O)c1cccc(S(C)(=O)=O)c1	39.4
[CH2]S(=O)(=O)c1cccc(C(=O)CN(C)C)c1	[CH2-]S(=O)(=O)c1cccc(C(=O)CN(C)C)c1	58.3
[O]B(O)c1cncnn1	[O-]B(O)c1cncnn1	85.3
COCOC(=O)[C](N)O	COCOC(=O)[C-](N)O	24.3
COCOC(=O)C([NH])O	COCOC(=O)C([NH-])O	44.3
COCOC(=O)C(N)[O]	COCOC(=O)C(N)[O-]	62.8
[CH2]C(=O)N1CCC(S(C)(=O)=O)CC1	[CH2-]C(=O)N1CCC(S(C)(=O)=O)CC1	47.5
CC(=O)N1CC[C](S(C)(=O)=O)CC1	CC(=O)N1CC[C-](S(C)(=O)=O)CC1	49.4
[CH2]S(=O)(=O)C1CCN(C(C)=O)CC1	[CH2-]S(=O)(=O)C1CCN(C(C)=O)CC1	57.6